Computed bond lengths and angles of CC(=O)C[C@@H](Cl)CF (isolated molecules, atoms numbered as in the SMILES, hydrogens last):

bond: length (Å)
C1-C2: 1.504
C2=O3: 1.212
C2-C4: 1.515
C4-C5: 1.516
C5-Cl6: 1.792
C5-C7: 1.510
C7-F8: 1.385
C1-H9: 1.090
C1-H10: 1.085
C1-H11: 1.090
C4-H12: 1.090
C4-H13: 1.092
C5-H14: 1.087
C7-H15: 1.088
C7-H16: 1.087

angle: value (degrees)
C1-C2-O3: 122.2
C1-C2-C4: 116.2
O3-C2-C4: 121.7
C2-C4-C5: 112.9
C4-C5-Cl6: 108.8
C4-C5-C7: 113.1
Cl6-C5-C7: 109.8
C5-C7-F8: 110.3